## Calculated tautomers (isolated molecules, 298.15 K, ±0.4 kcal/mol)

| tautomer A | tautomer B | ΔH (A to B) (kcal/mol) | ΔG (A to B) (kcal/mol) |
| --- | --- | --- | --- |
| NC(=O)CC(=O)C(N)=O | N=C(O)C=C(O)C(=N)O | 24.6 | 26.1 |
| NC(=O)CC(=O)C(N)=O | N=C(O)CC(=O)C(N)=O | 13.8 | 13.9 |
| NC(=O)CC(=O)C(N)=O | NC(=O)C(=O)C=C(N)O | 1.3 | 1.4 |
| NC(=O)CC(=O)C(N)=O | N=C(O)C(O)=CC(N)=O | 10.1 | 10.7 |